Reaction thermochemistry (calculated, gas phase, 298.15 K, machine-learned potential, ±0.6 kcal/mol):

reaction: type | ΔH (kcal/mol)
N#CC1CCC(CO)CC1 = N#CC1CCC(C=O)CC1 + [H][H]: loss of hydrogen from the alcohol | 17.5
N#CC1CCC(CO)CC1 + ClCl = N#CC1CCC(CO)CC1Cl + Cl: chlorination of a saturated carbon | -29.4